Bond strengths, calculated (isolated molecules, 298.15 K, some bonds left out, ±0.6 kcal/mol):

Cc1nc2ccc(C(F)(F)F)cc2[nH]1:

{"bond": "C-C", "radicals_formed": "[CH3] + FC(F)(F)c1ccc2n[c][nH]c2c1", "bond_dissociation_enthalpy_kcal_per_mol": 110.5}
{"bond": "C-C", "radicals_formed": "Cc1nc2cc[c]cc2[nH]1 + F[C](F)F", "bond_dissociation_enthalpy_kcal_per_mol": 111.6}
{"bond": "C-F", "radicals_formed": "Cc1nc2ccc([C](F)F)cc2[nH]1 + [F]", "bond_dissociation_enthalpy_kcal_per_mol": 119.8}
{"bond": "C-H", "radicals_formed": "[CH2]c1nc2ccc(C(F)(F)F)cc2[nH]1 + [H]", "bond_dissociation_enthalpy_kcal_per_mol": 91.0}
{"bond": "C-H", "radicals_formed": "Cc1nc2[c]cc(C(F)(F)F)cc2[nH]1 + [H]", "bond_dissociation_enthalpy_kcal_per_mol": 115.0}
{"bond": "C-H", "radicals_formed": "Cc1nc2c[c]c(C(F)(F)F)cc2[nH]1 + [H]", "bond_dissociation_enthalpy_kcal_per_mol": 114.4}
{"bond": "C-H", "radicals_formed": "Cc1nc2ccc(C(F)(F)F)[c]c2[nH]1 + [H]", "bond_dissociation_enthalpy_kcal_per_mol": 114.7}
{"bond": "N-H", "radicals_formed": "CC1=Nc2ccc(C(F)(F)F)cc2[N]1 + [H]", "bond_dissociation_enthalpy_kcal_per_mol": 100.3}

Cc1nc2ccc(C3CC3)cc2[nH]1:

{"bond": "C-C", "radicals_formed": "[CH3] + [c]1nc2ccc(C3CC3)cc2[nH]1", "bond_dissociation_enthalpy_kcal_per_mol": 109.7}
{"bond": "C-C", "radicals_formed": "Cc1nc2cc[c]cc2[nH]1 + [CH]1CC1", "bond_dissociation_enthalpy_kcal_per_mol": 112.5}
{"bond": "C-H", "radicals_formed": "[CH2]c1nc2ccc(C3CC3)cc2[nH]1 + [H]", "bond_dissociation_enthalpy_kcal_per_mol": 90.0}
{"bond": "C-H", "radicals_formed": "Cc1nc2[c]cc(C3CC3)cc2[nH]1 + [H]", "bond_dissociation_enthalpy_kcal_per_mol": 114.2}
{"bond": "C-H", "radicals_formed": "Cc1nc2c[c]c(C3CC3)cc2[nH]1 + [H]", "bond_dissociation_enthalpy_kcal_per_mol": 112.4}
{"bond": "C-H", "radicals_formed": "Cc1nc2ccc([C]3CC3)cc2[nH]1 + [H]", "bond_dissociation_enthalpy_kcal_per_mol": 97.0}
{"bond": "C-H", "radicals_formed": "Cc1nc2ccc(C3[CH]C3)cc2[nH]1 + [H]", "bond_dissociation_enthalpy_kcal_per_mol": 108.0}
{"bond": "C-H", "radicals_formed": "Cc1nc2ccc(C3CC3)[c]c2[nH]1 + [H]", "bond_dissociation_enthalpy_kcal_per_mol": 113.1}
{"bond": "N-H", "radicals_formed": "CC1=Nc2ccc(C3CC3)cc2[N]1 + [H]", "bond_dissociation_enthalpy_kcal_per_mol": 95.5}

Cc1nc2ccc(Cc3ccccc3)cc2[nH]1:

{"bond": "C-C", "radicals_formed": "[CH3] + [c]1nc2ccc(Cc3ccccc3)cc2[nH]1", "bond_dissociation_enthalpy_kcal_per_mol": 109.6}
{"bond": "C-C", "radicals_formed": "Cc1nc2cc[c]cc2[nH]1 + [CH2]c1ccccc1", "bond_dissociation_enthalpy_kcal_per_mol": 90.8}
{"bond": "C-C", "radicals_formed": "[CH2]c1ccc2nc(C)[nH]c2c1 + [c]1ccccc1", "bond_dissociation_enthalpy_kcal_per_mol": 90.0}
{"bond": "C-H", "radicals_formed": "[CH2]c1nc2ccc(Cc3ccccc3)cc2[nH]1 + [H]", "bond_dissociation_enthalpy_kcal_per_mol": 90.3}
{"bond": "C-H", "radicals_formed": "Cc1nc2[c]cc(Cc3ccccc3)cc2[nH]1 + [H]", "bond_dissociation_enthalpy_kcal_per_mol": 114.3}
{"bond": "C-H", "radicals_formed": "Cc1nc2c[c]c(Cc3ccccc3)cc2[nH]1 + [H]", "bond_dissociation_enthalpy_kcal_per_mol": 113.0}
{"bond": "C-H", "radicals_formed": "Cc1nc2ccc([CH]c3ccccc3)cc2[nH]1 + [H]", "bond_dissociation_enthalpy_kcal_per_mol": 82.4}
{"bond": "C-H", "radicals_formed": "Cc1nc2ccc(Cc3[c]cccc3)cc2[nH]1 + [H]", "bond_dissociation_enthalpy_kcal_per_mol": 112.6}
{"bond": "C-H", "radicals_formed": "Cc1nc2ccc(Cc3c[c]ccc3)cc2[nH]1 + [H]", "bond_dissociation_enthalpy_kcal_per_mol": 112.4}
{"bond": "C-H", "radicals_formed": "Cc1nc2ccc(Cc3cc[c]cc3)cc2[nH]1 + [H]", "bond_dissociation_enthalpy_kcal_per_mol": 112.8}
{"bond": "C-H", "radicals_formed": "Cc1nc2ccc(Cc3ccccc3)[c]c2[nH]1 + [H]", "bond_dissociation_enthalpy_kcal_per_mol": 113.4}
{"bond": "N-H", "radicals_formed": "CC1=Nc2ccc(Cc3ccccc3)cc2[N]1 + [H]", "bond_dissociation_enthalpy_kcal_per_mol": 97.2}

Cc1nc2ccc(F)cc2[nH]1:

{"bond": "C-C", "radicals_formed": "[CH3] + Fc1ccc2n[c][nH]c2c1", "bond_dissociation_enthalpy_kcal_per_mol": 110.1}
{"bond": "C-F", "radicals_formed": "Cc1nc2cc[c]cc2[nH]1 + [F]", "bond_dissociation_enthalpy_kcal_per_mol": 126.3}
{"bond": "C-H", "radicals_formed": "[CH2]c1nc2ccc(F)cc2[nH]1 + [H]", "bond_dissociation_enthalpy_kcal_per_mol": 90.5}
{"bond": "C-H", "radicals_formed": "Cc1nc2[c]cc(F)cc2[nH]1 + [H]", "bond_dissociation_enthalpy_kcal_per_mol": 114.8}
{"bond": "C-H", "radicals_formed": "Cc1nc2c[c]c(F)cc2[nH]1 + [H]", "bond_dissociation_enthalpy_kcal_per_mol": 115.4}
{"bond": "C-H", "radicals_formed": "Cc1nc2ccc(F)[c]c2[nH]1 + [H]", "bond_dissociation_enthalpy_kcal_per_mol": 115.9}